# Bond dissociation enthalpies (calculated, gas phase, 298.15 K, some bonds left out, ±1.9 kJ/mol)

## C#CCC(=O)N=[N+]=[N-]

bond  radicals formed                bond dissociation enthalpy (kJ/mol)
C-C   [C]#C + [CH2]C(=O)N=[N+]=[N-]  491.5
C-C   C#C[CH2] + [N-]=[N+]=N[C]=O    318.2
C-N   C#CC[C]=O + [N]=[N+]=[N-]      326.2
C-H   [C]#CCC(=O)N=[N+]=[N-] + [H]   560.2
C-H   C#C[CH]C(=O)N=[N+]=[N-] + [H]  355.1

## C=COCCN

bond  radicals formed     bond dissociation enthalpy (kJ/mol)
C-O   [CH]=C + NCC[O]     423.4
C-O   C=C[O] + [CH2]CN    281.2
C-C   [CH2]OC=C + [CH2]N  344.5
C-N   [CH2]COC=C + [NH2]  364.4
C-H   [CH]=COCCN + [H]    477.3
C-H   C=[C]OCCN + [H]     459.2
C-H   C=CO[CH]CN + [H]    407.9
C-H   C=COC[CH]N + [H]    385.5
N-H   C=COCC[NH] + [H]    421.3

## COCC(C)(C)C=O

bond  radicals formed          bond dissociation enthalpy (kJ/mol)
C-O   [CH3] + CC(C)(C=O)C[O]   349.8
C-O   C[O] + [CH2]C(C)(C)C=O   358.2
C-C   [CH2]OC + C[C](C)C=O     305.1
C-C   COC[C](C)C=O + [CH3]     327.1
C-C   COC[C](C)C + [CH]=O      342.2
C-H   [CH2]OCC(C)(C)C=O + [H]  403.2
C-H   CO[CH]C(C)(C)C=O + [H]   394.8
C-H   [CH2]C(C)(C=O)COC + [H]  427.2
C-H   COCC(C)(C)[C]=O + [H]    372.7

## C=CC1COC(N)C1

bond  radicals formed         bond dissociation enthalpy (kJ/mol)
C-C   [CH]=C + NC1C[CH]CO1    413.2
C-N   C=CC1C[CH]OC1 + [NH2]   367.1
C-H   [CH]=CC1COC(N)C1 + [H]  467.6
C-H   C=[C]C1COC(N)C1 + [H]   453.4
C-H   C=C[C]1COC(N)C1 + [H]   346.9
C-H   C=CC1[CH]OC(N)C1 + [H]  390.0
C-H   C=CC1CO[C](N)C1 + [H]   392.1
N-H   C=CC1COC([NH])C1 + [H]  427.8
C-H   C=CC1[CH]C(N)OC1 + [H]  415.5

## OB(O)CC(O)O

bond  radicals formed       bond dissociation enthalpy (kJ/mol)
B-O   [OH] + O[B]CC(O)O     636.1
C-B   O[B]O + [CH2]C(O)O    452.1
C-C   [CH2]B(O)O + O[CH]O   377.4
C-O   O[CH]CB(O)O + [OH]    421.0
O-H   [O]B(O)CC(O)O + [H]   483.6
C-H   OB(O)[CH]C(O)O + [H]  406.6
C-H   OB(O)C[C](O)O + [H]   401.4
O-H   [O]C(O)CB(O)O + [H]   444.3

## COC(=O)C(C)CCN

bond  radicals formed            bond dissociation enthalpy (kJ/mol)
C-O   [CH3] + CC(CCN)C([O])=O    365.1
C-O   C[O] + CC([C]=O)CCN        421.9
C-C   CO[C]=O + C[CH]CCN         389.2
C-C   COC(=O)[CH]CCN + [CH3]     350.1
C-C   C[CH]C(=O)OC + [CH2]CN     348.4
C-C   [CH2]C(C)C(=O)OC + [CH2]N  350.2
C-N   [CH2]CC(C)C(=O)OC + [NH2]  362.4
C-H   [CH2]OC(=O)C(C)CCN + [H]   415.1
C-H   COC(=O)[C](C)CCN + [H]     379.9
C-H   [CH2]C(CCN)C(=O)OC + [H]   429.4
C-H   COC(=O)C(C)[CH]CN + [H]    419.4
C-H   COC(=O)C(C)C[CH]N + [H]    387.9
N-H   COC(=O)C(C)CC[NH] + [H]    417.4

## O=C(Br)CC1CCC1

bond  radicals formed           bond dissociation enthalpy (kJ/mol)
C-Br  O=[C]CC1CCC1 + [Br]       292.8
C-C   [CH2]C(=O)Br + [CH]1CCC1  364.6
C-H   O=C(Br)[CH]C1CCC1 + [H]   385.6
C-H   O=C(Br)C[C]1CCC1 + [H]    411.6
C-H   O=C(Br)CC1[CH]CC1 + [H]   420.2
C-H   O=C(Br)CC1C[CH]C1 + [H]   419.2

## CC(C)COC(=O)CO

bond  radicals formed           bond dissociation enthalpy (kJ/mol)
C-C   [CH3] + C[CH]COC(=O)CO    373.0
C-C   C[CH]C + [CH2]OC(=O)CO    372.9
C-O   [CH2]C(C)C + [O]C(=O)CO   391.2
C-O   CC(C)C[O] + O=[C]CO       425.2
C-C   CC(C)CO[C]=O + [CH2]O     379.4
C-O   [CH2]C(=O)OCC(C)C + [OH]  381.2
C-H   [CH2]C(C)COC(=O)CO + [H]  426.6
C-H   C[C](C)COC(=O)CO + [H]    407.7
C-H   CC(C)[CH]OC(=O)CO + [H]   413.6
C-H   CC(C)COC(=O)[CH]O + [H]   354.7
O-H   CC(C)COC(=O)C[O] + [H]    458.6